## Computed reaction energies (gas phase, 298.15 K, machine-learned potential, ±0.03 eV)

reaction                                                                           type                                             ΔH (eV)  ΔG (eV)
CC(C)c1csc(N(C)C)n1 + ClCl → CC(C)c1nc(N(C)C)sc1Cl + Cl                            chlorination of the aromatic ring                -1.099   -1.083
CC(C)c1csc(N(C)C)n1 + ClCl → CC(C)c1csc(N(C)CCl)n1 + Cl                            chlorination of a saturated carbon               -1.387   -1.342
CC(C)c1csc(O)n1 + C → CCC + Cc1csc(O)n1                                            exchange of groups with methane                  0.184    0.104
CC(C)c1csc(O)n1 + ClCl → CC(C)(Cl)c1csc(O)n1 + Cl                                  chlorination of a saturated carbon               -1.339   -1.288
CC(C)c1csc([N+](=O)[O-])n1 + ClCl → CC(C)c1nc([N+](=O)[O-])sc1Cl + Cl              chlorination of the aromatic ring                -1.066   -1.047
CC(C)c1csc([N+](=O)[O-])n1 + ClCl → CC(C)(Cl)c1csc([N+](=O)[O-])n1 + Cl            chlorination of a saturated carbon               -1.362   -1.311
CC(C)c1nc(-c2ccccc2)cs1 + ClCl → CC(C)(Cl)c1nc(-c2ccccc2)cs1 + Cl                  chlorination of a saturated carbon               -1.356   -1.302
CC(C)c1nc(-c2ccccc2)cs1 + C → CCC + Cc1nc(-c2ccccc2)cs1                            exchange of groups with methane                  0.199    0.092
CC(C)c1nc(C#N)cs1 + ClCl → CC(C)(Cl)c1nc(C#N)cs1 + Cl                              chlorination of a saturated carbon               -1.339   -1.288
CC(C)c1nc(C#N)cs1 + ClCl → CC(CCl)c1nc(C#N)cs1 + Cl                                chlorination of a saturated carbon               -1.222   -1.192
CC(C)c1nc(C(F)(F)F)cs1 + C → CC + CCc1nc(C(F)(F)F)cs1                              exchange of groups with methane                  0.194    0.143
CC(C)c1nc(C(F)(F)F)cs1 + O[N+](=O)[O-] → CC(C)c1nc(C(F)(F)F)c([N+](=O)[O-])s1 + O  nitration of the aromatic ring with nitric acid  -0.754   -0.678